Calculated heats of reaction (gas phase, 298.15 K, from a machine-learned potential, ±0.7 kcal/mol)

reaction: type; heat of reaction (kcal/mol)
CC(=O)COc1cccc(C(C)=O)c1 + hydrogen cyanide, C#N → CC(=O)COc1cccc(C(C)(O)C#N)c1: addition of hydrogen cyanide to the carbonyl group; -7.5
O=CC1CCSCO1 + water, O → OC(O)C1CCSCO1: hydration of the carbonyl group; -9.1
CC(N)C(=O)NCC(N)=O + chlorine, ClCl → CC(N)C(=O)NC(Cl)C(N)=O + hydrogen chloride, Cl: chlorination of a saturated carbon; -27.1
NC(S)C(=O)NCS + chlorine, ClCl → NC(S)C(=O)NC(S)Cl + hydrogen chloride, Cl: chlorination of a saturated carbon; -26.0
NC12CCCCC1CC2 + hydrogen, [H][H] → CCC1CCCCC1N: opening of the four-membered ring with hydrogen; -31.3
O=CC1CCN([N+](=O)[O-])C(=O)C1 + methane, C → formaldehyde, C=O + CC1CCN([N+](=O)[O-])C(=O)C1: exchange of groups with methane; 8.0
CC(=O)Nc1nc(Cl)c[nH]1 + chlorine, ClCl → CC(=O)Nc1nc(Cl)c(Cl)[nH]1 + hydrogen chloride, Cl: chlorination of the aromatic ring; -24.9
COCC=CC(=O)COC(C)=O + methanol, CO → COCC=CC(O)(COC(C)=O)OC: addition of methanol to the carbonyl group; -9.0
CC(CCCO)ON=O → C=CCC(C)ON=O + water, O: loss of water; 8.8
CN(C)C1CC(O)CCC1=O → CN(C)C1CC=CCC1=O + water, O: loss of water; 13.4
CC(=O)C=Cc1ccc(F)cc1 + methane, C → C=Cc1ccc(F)cc1 + acetone, CC(C)=O: exchange of groups with methane; 6.2
C=CCC#CCC(C)(C)C + 1,3-butadiene, C=CC=C → CC(C)(C)CC#CCC1CC=CCC1: Diels-Alder reaction with 1,3-butadiene; -40.8